Calculated positions (Å), a relaxed molecule. Atoms in the order of the SMILES, hydrogens last

# CC(=O)Nc1ccc(Cl)[nH]1

Double bond: C2=O3
Aromatic bonds: C5:C6, C5:N10, C6:C7, C7:C8, C8:N10

Angles: C1–C2–O3 122°, C1–C2–N4 115°, O3–C2–N4 123°, C2–N4–C5 125°, N4–C5–C6 129°, N4–C5–N10 122°, C6–C5–N10 109°, C5–C6–C7 107°, C6–C7–C8 107°, C7–C8–Cl9 131°, C7–C8–N10 109°, Cl9–C8–N10 120°, C5–N10–C8 108°

17
CC(=O)Nc1ccc(Cl)[nH]1
C -2.089 -1.728 1.533
C -0.785 -1.143 1.062
O 0.292 -1.536 1.484
N -0.892 -0.162 0.123
C 0.178 0.509 -0.474
C 0.159 1.495 -1.429
C 1.519 1.842 -1.684
C 2.284 1.051 -0.873
Cl 3.977 0.964 -0.688
N 1.469 0.238 -0.134
H -2.955 -1.141 1.236
H -2.184 -2.734 1.126
H -2.058 -1.809 2.616
H -1.808 0.116 -0.176
H -0.715 1.919 -1.891
H 1.887 2.579 -2.374
H 1.719 -0.462 0.548